# Geometry and vibrations of C=C(C)C(=O)COc1ccccc1, C11H12O2 (computed, gas phase, Å, at the energy minimum)

25
C=C(C)C(=O)COc1ccccc1
C -1.5622 1.0093 -1.8674
C -1.0906 1.7679 -0.8699
C -1.9608 2.6383 -0.0169
C 0.3638 1.8455 -0.5823
O 0.8016 2.7039 0.1601
C 1.3590 0.8989 -1.2558
O 0.9603 -0.4529 -1.3355
C 0.8459 -1.1404 -0.1592
C 1.1384 -0.6091 1.0929
C 0.9806 -1.4121 2.2231
C 0.5413 -2.7218 2.1132
C 0.2563 -3.2416 0.8514
C 0.4058 -2.4584 -0.2805
H -2.6193 1.0047 -2.0964
H -0.9190 0.3819 -2.4647
H -3.0032 2.5387 -0.3096
H -1.8584 2.3667 1.0333
H -1.6593 3.6808 -0.1027
H 2.3075 1.0081 -0.7289
H 1.4953 1.2210 -2.2877
H 1.4803 0.4078 1.2098
H 1.2057 -0.9952 3.1946
H 0.4224 -3.3338 2.9951
H -0.0834 -4.2625 0.7502
H 0.1919 -2.8456 -1.2662

Vibrational wavenumbers, cm⁻¹: 25, 41, 60, 92, 170, 178, 237, 264, 294, 341, 369, 420, 438, 508, 521, 547, 578, 621, 649, 703, 707, 760, 766, 806, 839, 907, 951, 964, 982, 999, 1004, 1014, 1038, 1047, 1074, 1098, 1109, 1160, 1171, 1200, 1260, 1293, 1335, 1363, 1371, 1387, 1418, 1453, 1481, 1490, 1496, 1500, 1535, 1639, 1652, 1680, 1726, 3049, 3056, 3114, 3118, 3141, 3155, 3185, 3193, 3205, 3212, 3220, 3254
Zero-point energy: 128.1 kcal/mol
Entropy at 298.15 K (vibrations below 60 cm^-1 counted as 60): 457.5 J/(mol K)
Rotational constants (GHz): 1.406, 0.510, 0.491